# Calculated conformers of CCCC(=O)Oc1ccccc1 (gas phase, atoms numbered as in the SMILES, hydrogens last, from a machine-learned potential, ±0.004 eV)

conformer: shape | relative energy (eV)
1: C1-C2-C3-C4 70°; C2-C3-C4-O5 17°; C3-C4-O6-C7 -177°; C4-O6-C7-C8 121° | 0.000
2: C1-C2-C3-C4 -69°; C2-C3-C4-O5 -16°; C3-C4-O6-C7 177°; C4-O6-C7-C8 116° | 0.000
3: C1-C2-C3-C4 -180°; C2-C3-C4-O5 -2°; C3-C4-O6-C7 -180°; C4-O6-C7-C8 -118° | 0.006
4: C1-C2-C3-C4 -60°; C2-C3-C4-O5 112°; C3-C4-O6-C7 176°; C4-O6-C7-C8 114° | 0.022